Geometry (calculated, gas phase, Å, at the energy minimum)

23
C6H9F3O5
C -0.4612 -2.0146 3.6081
O 0.4892 -2.2603 1.1805
C -0.1188 -0.0211 0.5393
F -0.2843 3.1104 -3.0649
O -0.4968 -0.9203 2.6800
H 1.1711 -0.2052 -3.0255
H -1.1607 0.0479 0.2254
O 1.3858 0.7078 -2.7972
O -0.6720 1.2651 -1.8738
C 0.0074 -1.1896 1.4773
O 0.3872 -1.3310 -1.4431
C 0.7680 -0.2061 -0.6776
H 1.1806 1.8580 -1.1735
C 0.7227 0.9807 -1.6262
H 0.4940 -2.0951 -0.8647
H 1.8110 -0.3060 -0.3597
H 0.5657 -2.3174 3.7911
C -0.9734 2.5537 -2.0716
H -1.0205 -2.8580 3.2134
F -0.7336 3.2981 -0.9780
H 0.1203 0.8980 1.0748
H -0.9194 -1.6377 4.5142
F -2.2623 2.6428 -2.3482

Structure: COC(=O)C[C@@H](O)[C@@H](O)OC(F)(F)F

23
C6H9F3O5
H -0.8469 -1.0535 0.8674
H -0.1005 1.5933 4.3630
H -1.7114 1.9388 3.7096
H -0.2294 -1.6637 -1.4435
H 0.8837 -0.9000 1.1379
F -1.3903 -1.4916 -3.5516
O 0.0327 1.8772 1.7745
C 0.4704 -0.8355 -1.5414
C -1.0427 1.1533 4.0493
F -0.1674 -0.3856 -4.9395
C -0.1449 -1.0525 -3.8001
H 2.3157 -0.5729 -1.2367
O 1.2856 1.1273 -0.5684
C 0.1735 0.2592 -0.5276
O 1.7430 -1.3356 -1.3895
C -0.2579 0.7080 1.8975
H 1.1428 1.7836 0.1249
O -0.8201 0.2045 2.9946
H -1.4916 0.5860 4.8553
C -0.0157 -0.3492 0.8551
H -0.7368 0.7792 -0.8366
F 0.6116 -2.1379 -3.9561
O 0.2969 -0.2326 -2.8381

Structure: COC(=O)C[C@@H](O)[C@H](O)OC(F)(F)F

22
C6H11N2O2P
O -2.3187 -0.7604 0.6846
H -1.4326 -2.2582 -0.9486
C -0.3811 -2.5254 -1.0324
H 2.2759 2.1208 0.7477
H 2.7992 0.5644 0.7512
C -0.0064 0.0929 -1.9624
H -1.0887 0.1695 -1.8460
C -0.1805 1.9228 1.1409
C 0.8460 0.8110 1.3120
H -0.1516 -3.3016 -0.3028
P 0.7508 -1.1012 -0.7936
C -1.3470 -0.0570 0.8099
H -0.1842 -2.9334 -2.0241
H 1.0356 0.7408 2.3909
N 2.0170 1.1653 0.5340
H 0.2066 -0.2486 -2.9751
C 0.1091 -0.4600 0.8465
N -1.4008 1.3275 0.9213
H -2.2613 1.8451 0.8404
O 0.0364 3.1071 1.1920
H 0.2219 -1.2912 1.5424
H 0.4545 1.0699 -1.8290

Structure: CP(C)[C@@H]1C(=O)NC(=O)[C@@H]1N

23
C8H14O
C -2.0859 -0.2665 -1.5084
C -0.4470 -0.0370 -0.2322
H -0.0572 -0.1834 -2.4123
H 2.0095 -1.3397 1.7494
C 0.7170 0.0425 0.7019
H 2.7467 0.7923 0.6495
H 0.0234 1.8410 1.6951
C 1.8801 0.7379 -0.0105
H -2.3166 0.9042 0.5480
C -0.5829 -0.6871 -1.6013
C -1.7291 0.3658 -0.1831
H 1.4098 -1.9608 0.2098
O -2.5984 0.5609 -2.5284
C 1.1414 -1.3767 1.0902
H 2.1710 0.1919 -0.9083
H 0.3357 -1.8936 1.6118
H -2.0808 1.3700 -2.5308
C 0.3297 0.8263 1.9511
H -0.4957 0.3423 2.4738
H 1.1759 0.8890 2.6361
H 1.6063 1.7525 -0.3012
H -2.7668 -1.1132 -1.4450
H -0.3860 -1.7588 -1.6553

Structure: CC(C)(C)C1=C[C@@H](O)C1